Reaction energies, calculated (isolated molecules, 298.15 K, ±0.5 to 1 kcal/mol)

reaction                                                                                                      reaction enthalpy (kcal/mol)
C=CCOCC=Cc1ccc(C)cc1 + chlorine, ClCl = C=CCOCC=Cc1ccc(C)c(Cl)c1 + hydrogen chloride, Cl                      -30.0
C=CCOCC=Cc1ccc(C)cc1 + hydrogen, [H][H] = CCCOCC=Cc1ccc(C)cc1                                                 -31.4
C=CCOCC=Cc1ccc(C)cc1 + chlorine, ClCl = C=CCOCC=Cc1ccc(C)cc1Cl + hydrogen chloride, Cl                        -29.0
C=CCOCC=Cc1ccc(C)cc1 + water, O = Cc1ccc(C=CCOCCCO)cc1                                                        -11.5
C=CCOCC=Cc1ccc([N+](=O)[O-])cc1 + chlorine, ClCl = C=CCOCC=Cc1ccc([N+](=O)[O-])cc1Cl + hydrogen chloride, Cl  -27.2
C=CCOCC=Cc1ccc([N+](=O)[O-])cc1 + 1,3-butadiene, C=CC=C = C=CCOCC1CC=CCC1c1ccc([N+](=O)[O-])cc1               -39.2
C=CCOCC=Cc1ccc([N+](=O)[O-])cc1 + 3 hydrogen, [H][H] = C=CCOCC=Cc1ccc(N)cc1 + 2 water, O                      -109.4
C=CCOCC=Cc1ccc([N+](=O)[O-])cc1 + 1,3-butadiene, C=CC=C = O=[N+]([O-])c1ccc(C=CCOCC2CC=CCC2)cc1               -40.5
C=CCOCC=Cc1ccccc1 + hydrogen bromide, Br = BrCCCOCC=Cc1ccccc1                                                 -18.6
C=CCOCC=Cc1ccccc1 + nitric acid, O[N+](=O)[O-] = C=CCOCC=Cc1cccc([N+](=O)[O-])c1 + water, O                   -30.4
C=CCOCC=Cc1ccccc1 + nitric acid, O[N+](=O)[O-] = C=CCOCC=Cc1ccccc1[N+](=O)[O-] + water, O                     -27.1
C=CCOCC=Cc1ccccc1 + hydrogen chloride, Cl = CC(Cl)COCC=Cc1ccccc1                                              -18.5
C=CCOCC=Cc1cccs1 + 1,3-butadiene, C=CC=C = C1=CCC(COCC=Cc2cccs2)CC1                                           -41.0
C=CCOCC=Cc1cccs1 + methane, C = C=CCOCC=C + 2-methylthiophene, Cc1cccs1                                       8.0
C=CCOCC=Cc1cccs1 + hydrogen bromide, Br = C=CCOCCC(Br)c1cccs1                                                 -14.9
C=CCOCC=Cc1cccs1 + water, O = C=CCOCCC(O)c1cccs1                                                              -9.4
C=CCOCC=Cc1ccncc1 + bromine, BrBr = C=CCOCC(Br)C(Br)c1ccncc1                                                  -25.9
C=CCOCC=Cc1ccncc1 + 1,3-butadiene, C=CC=C = C1=CCC(COCC=Cc2ccncc2)CC1                                         -41.1
C=CCOCC=Cc1ccncc1 + hydrogen chloride, Cl = C=CCOCCC(Cl)c1ccncc1                                              -14.1
C=CCOCC=Cc1ccncc1 + chlorine, ClCl = C=CCOC(Cl)C=Cc1ccncc1 + hydrogen chloride, Cl                            -33.4
C#CCC(C=C)S(C)=O + water, O = C#CCC(CCO)S(C)=O                                                                -9.9
C#CCC(C=C)S(C)=O + hydrogen, [H][H] = C=CCC(C=C)S(C)=O                                                        -40.5
C#CCC(C=C)S(C)=O + chlorine, ClCl = C#CCC(C=C)S(=O)CCl + hydrogen chloride, Cl                                -24.9
C#CCC(C=C)S(C)=O + bromine, BrBr = C#CCC(C(Br)CBr)S(C)=O                                                      -25.9
C=CC(Br)S(C)=O + hydrogen, [H][H] = CCC(Br)S(C)=O                                                             -32.0
C=CC(Br)S(C)=O + 1,3-butadiene, C=CC=C = CS(=O)C(Br)C1CC=CCC1                                                 -41.3
C=CC(Br)S(C)=O + hydrogen bromide, Br = CS(=O)C(Br)CCBr                                                       -17.5
C=CC(Br)S(C)=O + chlorine, ClCl = C=CC(Cl)(Br)S(C)=O + hydrogen chloride, Cl                                  -24.8
C=CC(C#CC)S(C)=O + hydrogen bromide, Br = CC#CC(C(C)Br)S(C)=O                                                 -18.5
C=CC(C#CC)S(C)=O + hydrogen, [H][H] = C=CC(C=CC)S(C)=O                                                        -38.7
C=CC(C#CC)S(C)=O + water, O = CC#CC(CCO)S(C)=O                                                                -9.0
C=CC(C#CC)S(C)=O + hydrogen chloride, Cl = CC#CC(CCCl)S(C)=O                                                  -15.2